Distorted molecules: calculated positions (Å) and forces (eV/Å, ±0.009); atoms in the order of the SMILES, hydrogens last

# CC#C[C@H]1N[C@H]1S(C)(=O)=O

Energy above the relaxed shape: 4.07 eV

{"atoms": ["C", "C", "C", "C", "N", "C", "S", "C", "O", "O", "H", "H", "H", "H", "H", "H", "H", "H", "H"],
 "positions": [[0.48, -2.67, 2.1], [0.08, -1.18, 1.62], [-0.1, -0.01, 1.25], [-0.55, 1.32, 1.07], [0.58, 2.33, 0.8], [-0.39, 1.93, -0.23], [0.46, 1.09, -1.65], [-0.64, -0.29, -1.95], [0.56, 1.77, -2.75], [1.76, 0.46, -1.2], [1.38, -2.59, 2.57], [0.56, -3.15, 0.87], [-0.32, -3.1, 2.55], [-1.38, 1.65, 1.47], [1.25, 1.75, 0.67], [-1.03, 2.56, -0.88], [-0.8, -0.96, -1.16], [-0.3, -0.84, -2.88], [-1.57, 0.01, -2.3]],
 "forces": [[-1.15, 3.28, -8.19], [0.44, -0.29, 0.66], [-0.33, -3.2, 1.65], [4.21, -1.14, -2.75], [-7.83, 4.77, 1.29], [2.0, 0.37, -3.88], [2.45, -11.87, 12.79], [0.89, -0.5, -2.09], [0.08, 8.83, -11.8], [-3.21, 1.76, 0.02], [2.24, -0.29, 1.23], [0.24, 0.88, 3.96], [-1.94, -1.22, 1.53], [-3.63, 1.51, 2.9], [6.45, -4.54, -1.16], [-0.09, 0.5, 1.66], [0.36, -0.57, 1.12], [0.46, 0.55, 1.22], [-1.63, 1.18, -0.17]]}

Bond to hydrogen, length, relaxed length, force on H away from its neighbour:
C1–H11 1.02 1.09 2.52
C1–H12 1.32 1.09 -3.99
C1–H13 1.01 1.09 2.73
C4–H14 0.98 1.09 4.77
N5–H15 0.90 1.02 7.93
C6–H16 1.11 1.08 -0.64
C8–H17 1.05 1.09 1.15
C8–H18 1.13 1.09 -1.13
C8–H19 1.04 1.09 1.86

# C=C(Br)CO/C=C/C(F)(F)F

Energy above the relaxed shape: 2.54 eV

{"atoms": ["C", "C", "Br", "C", "O", "C", "C", "C", "F", "F", "F", "H", "H", "H", "H", "H", "H"],
 "positions": [[-0.02, 2.13, -2.57], [0.89, 1.65, -1.82], [2.84, 2.0, -2.03], [0.7, 0.8, -0.77], [-0.62, 0.39, -0.53], [-1.02, -0.42, 0.44], [-0.19, -1.04, 1.28], [-0.75, -1.94, 2.41], [-2.12, -2.13, 2.24], [0.01, -3.11, 2.36], [-0.43, -1.5, 3.53], [-1.13, 1.83, -2.46], [0.34, 2.73, -3.45], [1.32, -0.35, -0.63], [1.1, 1.03, 0.24], [-2.02, -0.79, 0.48], [0.94, -0.86, 1.3]],
 "forces": [[-2.72, 1.61, -3.61], [3.44, 0.84, -0.98], [-1.46, -0.06, -0.04], [1.44, -7.87, 7.68], [-2.21, 1.54, -2.04], [1.98, -1.17, 0.55], [0.99, -0.13, 1.24], [1.63, -0.84, -4.96], [2.21, -0.4, 0.93], [-1.98, 0.09, -0.53], [-0.68, 1.75, 3.71], [2.08, 0.62, -0.1], [-0.99, -0.47, 1.01], [-1.01, 2.76, -1.87], [-0.05, 1.36, -0.64], [-0.89, 0.78, -0.62], [-1.77, -0.41, 0.26]]}

Bond to hydrogen, length, relaxed length, force on H away from its neighbour:
C1–H12 1.16 1.09 -2.17
C1–H13 1.12 1.08 -1.36
C4–H14 1.31 1.09 -3.09
C4–H15 1.11 1.10 -0.32
C6–H16 1.07 1.07 0.54
C7–H17 1.14 1.08 -1.81

# N[C@H]1C(=O)N[C@H]1S

Energy above the relaxed shape: 1.35 eV

{"atoms": ["N", "C", "C", "O", "N", "C", "S", "H", "H", "H", "H", "H", "H"],
 "positions": [[-1.04, 0.33, -1.2], [0.15, -0.28, -0.67], [1.19, 0.88, -0.16], [1.66, 1.74, -0.55], [1.12, 0.17, 1.13], [0.1, -0.83, 0.8], [-1.46, -0.73, 1.67], [-1.5, -0.25, -1.88], [-0.8, 1.21, -1.65], [0.64, -0.99, -1.34], [1.48, 0.48, 2.01], [0.47, -1.85, 0.91], [-1.95, 0.24, 0.87]],
 "forces": [[-0.08, -0.07, -0.08], [0.5, 0.76, -0.27], [-9.46, -17.28, 8.03], [7.81, 14.27, -6.34], [0.92, 1.46, -0.92], [0.71, 1.11, -0.58], [-0.09, 0.01, 0.01], [-0.06, 0.04, -0.02], [-0.08, -0.04, -0.04], [-0.03, -0.06, -0.05], [-0.12, -0.2, 0.29], [0.01, 0.01, -0.04], [-0.01, 0.0, 0.01]]}

Bond to hydrogen, length, relaxed length, force on H away from its neighbour:
N1–H8 1.01 1.01 0.02
N1–H9 1.02 1.02 -0.04
C2–H10 1.09 1.09 0.06
N5–H11 1.00 1.00 0.15
C6–H12 1.09 1.09 -0.01
S7–H13 1.35 1.35 0.00